Conformers, computed (isolated molecules, atoms numbered as in the SMILES, hydrogens last, from a machine-learned potential, ±0.1 kcal/mol)

O=C(CF)COc1ccccc1:

{"conformer": "1", "shape": "O1-C2-C3-F4 3°; O1-C2-C5-O6 158°; C2-C5-O6-C7 -75°; C5-O6-C7-C8 -177°", "delta_e_kcal_per_mol": 0.00}
{"conformer": "2", "shape": "O1-C2-C3-F4 0°; O1-C2-C5-O6 180°; C2-C5-O6-C7 180°; C5-O6-C7-C8 0°", "delta_e_kcal_per_mol": 0.16}
{"conformer": "3", "shape": "O1-C2-C3-F4 179°; O1-C2-C5-O6 0°; C2-C5-O6-C7 76°; C5-O6-C7-C8 179°", "delta_e_kcal_per_mol": 0.42}
{"conformer": "4", "shape": "O1-C2-C3-F4 -180°; O1-C2-C5-O6 0°; C2-C5-O6-C7 -180°; C5-O6-C7-C8 0°", "delta_e_kcal_per_mol": 0.68}

O=C(CF)Cc1ccccc1:

{"conformer": "1", "shape": "O1-C2-C3-F4 -162°; O1-C2-C5-C6 -103°; C2-C5-C6-C7 75°", "delta_e_kcal_per_mol": 0.00}
{"conformer": "2", "shape": "O1-C2-C3-F4 -180°; O1-C2-C5-C6 0°; C2-C5-C6-C7 -87°", "delta_e_kcal_per_mol": 0.98}
{"conformer": "3", "shape": "O1-C2-C3-F4 -6°; O1-C2-C5-C6 98°; C2-C5-C6-C7 115°", "delta_e_kcal_per_mol": 1.82}
{"conformer": "4", "shape": "O1-C2-C3-F4 6°; O1-C2-C5-C6 129°; C2-C5-C6-C7 109°", "delta_e_kcal_per_mol": 2.02}

O=C(CF)Cc1ccncc1:

{"conformer": "1", "shape": "O1-C2-C3-F4 165°; O1-C2-C5-C6 104°; C2-C5-C6-C7 104°", "delta_e_kcal_per_mol": 0.00}
{"conformer": "2", "shape": "O1-C2-C3-F4 -176°; O1-C2-C5-C6 -1°; C2-C5-C6-C7 87°", "delta_e_kcal_per_mol": 0.67}
{"conformer": "3", "shape": "O1-C2-C3-F4 -5°; O1-C2-C5-C6 94°; C2-C5-C6-C7 120°", "delta_e_kcal_per_mol": 2.03}
{"conformer": "4", "shape": "O1-C2-C3-F4 -5°; O1-C2-C5-C6 -32°; C2-C5-C6-C7 70°", "delta_e_kcal_per_mol": 2.77}

O=C(CO)CBr:

{"conformer": "1", "shape": "O1-C2-C3-O4 4°; C2-C3-O4-H9 -4°; O1-C2-C5-Br6 162°; hydrogen bond O4-H···O1 2.03 Å", "delta_e_kcal_per_mol": 0.00}
{"conformer": "2", "shape": "O1-C2-C3-O4 6°; C2-C3-O4-H9 -6°; O1-C2-C5-Br6 140°; hydrogen bond O4-H···O1 2.04 Å", "delta_e_kcal_per_mol": 0.02}
{"conformer": "3", "shape": "O1-C2-C3-O4 -1°; C2-C3-O4-H9 1°; O1-C2-C5-Br6 114°; hydrogen bond O4-H···O1 2.04 Å", "delta_e_kcal_per_mol": 0.04}
{"conformer": "4", "shape": "O1-C2-C3-O4 -166°; C2-C3-O4-H9 -77°; O1-C2-C5-Br6 -114°", "delta_e_kcal_per_mol": 1.22}
{"conformer": "5", "shape": "O1-C2-C3-O4 -137°; C2-C3-O4-H9 80°; O1-C2-C5-Br6 -108°", "delta_e_kcal_per_mol": 3.34}

O=C(CO)CCO:

{"conformer": "1", "shape": "O1-C2-C3-O4 1°; C2-C3-O4-H10 -1°; O1-C2-C5-C6 5°; C2-C5-C6-O7 -64°; C5-C6-O7-H15 68°; hydrogen bond O4-H···O1 2.03 Å; hydrogen bond O7-H···O1 2.20 Å", "delta_e_kcal_per_mol": 0.00}
{"conformer": "2", "shape": "O1-C2-C3-O4 0°; C2-C3-O4-H10 0°; O1-C2-C5-C6 0°; C2-C5-C6-O7 -179°; C5-C6-O7-H15 179°; hydrogen bond O4-H···O1 2.02 Å", "delta_e_kcal_per_mol": 2.14}
{"conformer": "3", "shape": "O1-C2-C3-O4 -174°; C2-C3-O4-H10 59°; O1-C2-C5-C6 87°; C2-C5-C6-O7 61°; C5-C6-O7-H15 -174°; hydrogen bond O4-H···O7 1.98 Å", "delta_e_kcal_per_mol": 2.71}
{"conformer": "4", "shape": "O1-C2-C3-O4 4°; C2-C3-O4-H10 -4°; O1-C2-C5-C6 146°; C2-C5-C6-O7 -60°; C5-C6-O7-H15 -179°; hydrogen bond O4-H···O1 2.01 Å", "delta_e_kcal_per_mol": 2.86}
{"conformer": "5", "shape": "O1-C2-C3-O4 0°; C2-C3-O4-H10 1°; O1-C2-C5-C6 62°; C2-C5-C6-O7 -180°; C5-C6-O7-H15 71°; hydrogen bond O4-H···O1 2.03 Å", "delta_e_kcal_per_mol": 3.16}

O=C(CO)CO:

{"conformer": "1", "shape": "O1-C2-C3-O4 -1°; C2-C3-O4-H9 1°; O1-C2-C5-O6 -1°; C2-C5-O6-H12 2°; hydrogen bond O4-H···O1 2.05 Å; hydrogen bond O6-H···O1 2.05 Å", "delta_e_kcal_per_mol": 0.00}
{"conformer": "2", "shape": "O1-C2-C3-O4 1°; C2-C3-O4-H9 0°; O1-C2-C5-O6 174°; C2-C5-O6-H12 -85°; hydrogen bond O4-H···O1 2.03 Å", "delta_e_kcal_per_mol": 2.63}
{"conformer": "3", "shape": "O1-C2-C3-O4 138°; C2-C3-O4-H9 -80°; O1-C2-C5-O6 156°; C2-C5-O6-H12 63°; hydrogen bond O6-H···O4 2.08 Å", "delta_e_kcal_per_mol": 4.78}